**Calculated isomers (gas phase, 298.15 K)**

C12H15FO (±0.2 kcal/mol)

isomer: relative enthalpy (kcal/mol)
COc1ccc([C@@H]2CC[C@H](F)C2)cc1: 0.0
COc1ccc([C@@H]2CC[C@@H](F)C2)cc1: 0.2

C12H22N2OS (±0.7 kcal/mol)

O=C(N[C@@H]1CCCNC1)[C@@H]1CCCSCC1: 0.0
N[C@@H]1CCN[C@@H]2CS[C@H]3CCCCO[C@@H]3[C@@H]12: 13.6

C14H21N5S (±0.3 kcal/mol)

C1CCc2nc(S[C@@H]3CNC[C@@H]4CCN[C@@H]43)nnc2C1: 0.0
C1CCc2nc(S[C@@H]3CNC[C@H]4CCN[C@H]43)nnc2C1: 1.3
C1CCc2nc(S[C@@H]3CNC[C@@H]4CCN[C@H]43)nnc2C1: 1.4
C1CCc2nc(S[C@@H]3CNC[C@H]4CCN[C@@H]43)nnc2C1: 2.1

C13H14O4 (±0.3 kcal/mol)

CC(=O)C[C@@H](O)/C=C/C(=O)Oc1ccccc1: 0.0
CC(=O)C[C@@H](O)/C=C\C(=O)Oc1ccccc1: 0.6